# Computed geometry (isolated molecules, Å, at the energy minimum)

## C=C[C@@H](N/C=C/C1CCC1)c1cccs1, C13H17NS

32
C=C[C@@H](N/C=C/C1CCC1)c1cccs1 C13H17NS
H 0.5991 -1.8033 -0.9986
N 1.7525 -0.1257 -1.2659
C 1.6991 0.4414 0.0027
H 0.3831 -1.0738 3.4113
C 1.1262 -1.6001 -3.0369
H 0.6742 1.6223 4.8434
C -2.5452 1.2359 -2.1714
C -0.6677 -0.3304 -1.8005
H 1.9098 -0.4101 4.0279
H 2.1289 0.4762 -1.9800
C -2.9677 0.0132 -1.7360
C -1.8852 -0.8850 -1.5226
C 0.6849 -0.9910 -1.7293
H -3.1395 2.1049 -2.3964
H -0.7163 0.5320 4.9841
H 2.4696 1.1844 0.1716
C 0.9422 -0.1564 3.5994
C 0.0636 0.8904 4.3164
H 0.0571 -0.5904 0.8287
H -1.2436 0.8928 2.5623
C 0.4349 -1.5808 -4.1739
C 0.8532 0.1277 0.9926
H -0.5369 -1.1111 -4.2389
H 1.7526 1.4562 2.3880
H 2.0985 -2.0776 -2.9967
H -0.4823 2.4807 2.7812
C 0.9212 0.7489 2.3399
C -0.3541 1.4098 2.9246
S -0.8402 1.2975 -2.3221
H 0.8306 -2.0443 -5.0658
H -1.9985 -1.9018 -1.1746
H -4.0043 -0.2324 -1.5646

Rotational constants (GHz): 0.846, 0.317, 0.265

## CCCC(O)(O)NC(C)=O, C6H13NO3

23
CCCC(O)(O)NC(C)=O C6H13NO3
H -0.0583 3.6372 1.4136
H -0.3738 -2.1134 0.8559
H -1.7304 3.1098 1.5854
H 1.2890 -2.6971 -3.3596
N 0.1070 -0.7563 -1.1400
C 0.3394 -2.3051 -3.0043
H 0.3665 1.6761 -0.1787
O 0.8759 -2.8223 -0.7296
H -0.9248 0.8899 2.4668
C 0.1786 -0.3819 0.2775
H 0.0556 -1.4402 -3.5987
H -1.2999 1.1154 0.0258
O 1.5013 -0.4655 0.7122
C -0.2731 1.5304 1.8738
O -0.6671 -1.2079 1.0183
H 0.7337 1.4173 2.2739
H -0.7214 3.3186 3.0133
C -0.2879 1.0496 0.4311
H 1.7835 -1.3752 0.5532
H -0.4099 -3.0847 -3.1235
C -0.7211 2.9808 1.9784
C 0.4679 -1.9905 -1.5400
H -0.2306 -0.0848 -1.8047

Rotational constants (GHz): 3.231, 0.653, 0.611